## Geometry, computed (gas phase, Å, at the energy minimum)

### CS(=O)(=O)[C@](N)(C#N)CCc1ccccc1, C11H14N2O2S

Rotational constants (GHz): 1.003, 0.294, 0.279

30
CS(=O)(=O)[C@](N)(C#N)CCc1ccccc1 C11H14N2O2S
C 1.2819 0.5718 0.8881
H -2.3576 1.2365 4.1799
C -2.0789 0.5841 3.3555
C -0.3445 -1.6975 -2.9028
H -0.9953 -0.6593 -4.6662
C -0.1496 0.1864 1.3120
C -0.2137 -1.2308 1.6879
H -2.7841 0.6619 2.5348
C 0.3294 0.5397 -3.4722
N -0.2515 -2.3525 1.9660
H -1.1345 -0.0691 -0.4514
O -0.6653 2.5238 2.3293
H -1.9652 -0.4404 3.6974
C 0.4243 -1.6314 -1.7430
O 0.4742 0.8775 3.8029
H -1.1713 1.4622 0.1326
H 1.9106 0.5943 1.7791
H 0.3014 1.3850 -4.1454
N -1.2326 0.4841 0.3913
H 2.0257 -1.3635 0.3000
H -0.8994 -2.5974 -3.1277
C 1.0938 0.6026 -2.3143
H 1.6567 1.5005 -2.0903
H 2.9184 0.0000 -0.3450
H 1.2263 1.5883 0.4956
C 1.1425 -0.4778 -1.4306
C 1.9132 -0.3723 -0.1411
H 0.4567 -2.4774 -1.0680
C -0.3983 -0.6104 -3.7668
S -0.5133 1.1809 2.8124

### c1ccc2c(c1)O[C@H](CNc1cnno1)N[C@H]1COCC[C@@H]21, C15H18N4O3

Rotational constants (GHz): 0.451, 0.202, 0.152

40
c1ccc2c(c1)O[C@H](CNc1cnno1)N[C@H]1COCC[C@@H]21 C15H18N4O3
O -0.5488 -0.9959 -0.6152
H -2.3796 -0.1590 -2.1488
C -3.4566 -1.1567 1.3222
N -2.6964 -0.0648 1.0501
C 3.0760 0.0121 1.6746
H -0.5950 3.6472 -3.0267
C -1.3181 -0.0056 1.4962
H -2.8690 0.3437 0.1465
C -0.5056 0.2342 -1.2179
N -4.9774 -2.7244 1.4863
C 0.5801 1.1070 -1.0767
H -5.2117 -1.2428 -0.0456
H 3.0064 -0.3346 2.7028
C 0.5084 2.3371 -1.7351
N 0.9174 -0.9410 1.3245
C 1.8468 0.7338 -0.3493
H 1.3377 3.0257 -1.6323
O 3.7201 -1.0161 0.9451
H 3.6749 0.9298 1.6391
O -3.0966 -1.9400 2.3203
H -1.2778 -0.1757 2.5694
H 4.4872 -1.4396 -0.8697
C 2.6517 -0.3157 -1.1252
C -4.6257 -1.6186 0.7698
H 1.4677 -1.7455 1.0572
C -1.6224 1.7890 -2.6936
H -0.9653 1.0048 1.3014
H -2.4639 2.0357 -3.3252
N -4.1709 -2.9917 2.3918
C -0.4104 -1.0378 0.8284
C 3.9509 -0.6192 -0.3982
H 2.0610 -1.2264 -1.2349
C 1.6841 0.2772 1.1137
H 2.8703 0.0553 -2.1280
H 1.2327 1.0870 1.6921
H -0.7755 -2.0352 1.0637
C -1.5854 0.5673 -2.0335
C -0.5760 2.6881 -2.5300
H 2.4562 1.6438 -0.3050
H 4.5984 0.2674 -0.4041

### c1ccc2c(c1)O[C@H](CNc1cnno1)N[C@@H]1COCC[C@H]21, C15H18N4O3

Rotational constants (GHz): 0.388, 0.198, 0.149

40
c1ccc2c(c1)O[C@H](CNc1cnno1)N[C@@H]1COCC[C@H]21 C15H18N4O3
C -0.9557 -0.4343 -0.5013
H 4.9131 -1.5744 -0.0850
H -3.5460 -0.2387 0.3167
N -3.2602 -4.2871 1.0725
H -1.3520 1.5429 -0.3611
C -3.3788 -2.2180 0.3607
H -2.1119 -1.6636 -1.8329
O -0.5455 3.4747 0.8361
H 1.4178 4.0606 1.0462
C -2.8122 -3.4384 0.0972
H 3.7461 0.2936 1.0167
C 3.2443 -0.2680 0.2388
H -2.5296 0.0404 -1.8727
C 3.9084 -1.3157 -0.3860
O 0.0351 -0.3647 -1.5376
C 1.3179 -0.6416 -1.1222
C 1.3300 1.3236 0.5189
O -4.1264 -2.3065 1.4471
H 0.0066 0.3574 1.9290
H -0.6735 -1.2347 0.1901
N -1.1324 0.7624 0.2478
N -3.3438 -1.0216 -0.2868
H 3.7784 -2.8360 -1.9000
N -4.0139 -3.7212 1.8848
H 2.2895 2.7275 -0.8154
C -0.0588 1.1314 1.1595
C 0.7252 3.7366 0.2585
C -2.2555 -0.7825 -1.2122
H 0.6686 2.2651 -1.3143
H 0.5800 4.5639 -0.4324
C 1.9764 -1.6848 -1.7639
C -0.4597 2.4484 1.8091
H 1.4512 -2.2233 -2.5399
H -1.4465 2.3633 2.2579
H -2.1512 -3.7581 -0.6837
C 1.9452 0.1024 -0.1176
H 1.9940 1.6040 1.3443
H 0.2674 2.7236 2.5820
C 1.2846 2.5128 -0.4481
C 3.2736 -2.0214 -1.4009